Calculated proton affinities of CS(=O)C1=CC2C=CCC1C2 (isolated molecules, 298.15 K, ±0.5 kcal/mol)

ion formed                atom  proton affinity (kcal/mol)
CS(=[OH+])C1=CC2C=CCC1C2  O     219.9